**Bond dissociation enthalpy by substituent (calculated, gas phase, 298.15 K, from a machine-learned potential, ±0.02 eV)**

substituent: molecule | product | bond dissociation enthalpy (eV)
- H: CSCc1ccc(Cl)cc1 | CS[CH]c1ccc(Cl)cc1 + [H] | 3.620
- cyclopropyl: Clc1ccc(CSCC2CC2)cc1 | Clc1ccc([CH]SCC2CC2)cc1 + [H] | 3.650
- 4-aminophenyl: Nc1ccc(CSCc2ccc(Cl)cc2)cc1 | Nc1ccc(CS[CH]c2ccc(Cl)cc2)cc1 + [H] | 3.698
- trifluoromethyl: FC(F)(F)CSCc1ccc(Cl)cc1 | FC(F)(F)CS[CH]c1ccc(Cl)cc1 + [H] | 3.724
- cyano: N#CCSCc1ccc(Cl)cc1 | N#CCS[CH]c1ccc(Cl)cc1 + [H] | 3.757
- 4-pyridyl: Clc1ccc(CSCc2ccncc2)cc1 | Clc1ccc([CH]SCc2ccncc2)cc1 + [H] | 3.771

- dimethylamino: CN(C)c1ccccc1Br | CN(C)c1[c]cccc1Br + [H] | 4.851
- cyclopropyl: Brc1ccccc1C1CC1 | Brc1ccc[c]c1C1CC1 + [H] | 4.857
- ethyl: CCc1ccccc1Br | CCc1[c]cccc1Br + [H] | 4.873
- aminomethyl: NCc1ccccc1Br | NCc1[c]cccc1Br + [H] | 4.874
- methyl: Cc1ccccc1Br | Cc1[c]cccc1Br + [H] | 4.877
- benzyl: Brc1ccccc1Cc1ccccc1 | Brc1ccc[c]c1Cc1ccccc1 + [H] | 4.883
- mercapto: Sc1ccccc1Br | Sc1[c]cccc1Br + [H] | 4.884
- acetamido: CC(=O)Nc1ccccc1Br | CC(=O)Nc1[c]cccc1Br + [H] | 4.895
- amino: Nc1ccccc1Br | Nc1[c]cccc1Br + [H] | 4.902
- methylthio: CSc1ccccc1Br | CSc1[c]cccc1Br + [H] | 4.902
- phenyl: Brc1ccccc1-c1ccccc1 | Brc1ccc[c]c1-c1ccccc1 + [H] | 4.905
- carboxy: O=C(O)c1ccccc1Br | O=C(O)c1[c]cccc1Br + [H] | 4.905
- methoxycarbonyl: COC(=O)c1ccccc1Br | COC(=O)c1[c]cccc1Br + [H] | 4.910
- carbamoyl: NC(=O)c1ccccc1Br | NC(=O)c1[c]cccc1Br + [H] | 4.921
- bromo: Brc1ccccc1Br | Brc1[c]cccc1Br + [H] | 4.927
- trifluoromethyl: FC(F)(F)c1ccccc1Br | FC(F)(F)c1[c]cccc1Br + [H] | 4.937
- ethynyl: C#Cc1ccccc1Br | C#Cc1[c]cccc1Br + [H] | 4.940
- chloro: Clc1ccccc1Br | Clc1[c]cccc1Br + [H] | 4.950
- acetyl: CC(=O)c1ccccc1Br | CC(=O)c1[c]cccc1Br + [H] | 4.953
- cyano: N#Cc1ccccc1Br | N#Cc1[c]cccc1Br + [H] | 4.966

- isopropyl: CC(C)CC#CCC(F)(F)F | CC(C)CC#C[CH]C(F)(F)F + [H] | 3.942
- tert-butyl: CC(C)(C)CC#CCC(F)(F)F | CC(C)(C)CC#C[CH]C(F)(F)F + [H] | 3.945
- dimethylamino: CN(C)CC#CCC(F)(F)F | CN(C)CC#C[CH]C(F)(F)F + [H] | 3.948
- benzyl: FC(F)(F)CC#CCCc1ccccc1 | FC(F)(F)[CH]C#CCCc1ccccc1 + [H] | 3.948
- vinyl: C=CCC#CCC(F)(F)F | C=CCC#C[CH]C(F)(F)F + [H] | 3.954
- methyl: CCC#CCC(F)(F)F | CCC#C[CH]C(F)(F)F + [H] | 3.954
- mercapto: FC(F)(F)CC#CCS | FC(F)(F)[CH]C#CCS + [H] | 3.955
- cyclopropyl: FC(F)(F)CC#CCC1CC1 | FC(F)(F)[CH]C#CCC1CC1 + [H] | 3.955
- phenyl: FC(F)(F)CC#CCc1ccccc1 | FC(F)(F)[CH]C#CCc1ccccc1 + [H] | 3.959
- bromo: FC(F)(F)CC#CCBr | FC(F)(F)[CH]C#CCBr + [H] | 3.963
- amino: NCC#CCC(F)(F)F | NCC#C[CH]C(F)(F)F + [H] | 3.963
- aminomethyl: NCCC#CCC(F)(F)F | NCCC#C[CH]C(F)(F)F + [H] | 3.968
- methoxycarbonyl: COC(=O)CC#CCC(F)(F)F | COC(=O)CC#C[CH]C(F)(F)F + [H] | 3.976
- ethynyl: C#CCC#CCC(F)(F)F | C#CCC#C[CH]C(F)(F)F + [H] | 3.976
- hydroxymethyl: OCCC#CCC(F)(F)F | OCCC#C[CH]C(F)(F)F + [H] | 3.977
- acetyl: CC(=O)CC#CCC(F)(F)F | CC(=O)CC#C[CH]C(F)(F)F + [H] | 3.979
- hydroxy: OCC#CCC(F)(F)F | OCC#C[CH]C(F)(F)F + [H] | 3.981
- chloro: FC(F)(F)CC#CCCl | FC(F)(F)[CH]C#CCCl + [H] | 3.993
- cyano: N#CCC#CCC(F)(F)F | N#CCC#C[CH]C(F)(F)F + [H] | 4.010
- nitro: O=[N+]([O-])CC#CCC(F)(F)F | O=[N+]([O-])CC#C[CH]C(F)(F)F + [H] | 4.011